## Tautomers (calculated, gas phase, 298.15 K, ±0.018 eV)

| tautomer A | tautomer B | ΔH (A to B) (eV) | ΔG (A to B) (eV) |
| --- | --- | --- | --- |
| C#CCC(=O)C=CCO | C#CC=C(O)C=CCO | 0.032 | 0.059 |
| O=C1CCC(S)CC1O | OC1=CCC(S)CC1O | 0.488 | 0.487 |
| O=C1CCC(S)CC1O | OC1=CC(S)CCC1O | 0.453 | 0.461 |
| O=C1CCC(S)CC1O | O=C1CC(S)CCC1O | -0.004 | -0.004 |
| O=C1CCC(S)CC1O | OC1=C(O)CC(S)CC1 | 0.376 | 0.373 |